# Bonds broken and formed, calculated (isolated molecules, 298.15 K, bond dissociation enthalpies in kcal/mol, from a machine-learned potential, ±0.5 kcal/mol)

CC(=O)N=CC=CC(=O)O + methane (C) -> acetic acid (CC(=O)O) + C=CC=NC(C)=O; broken C-C in CC(=O)N=CC=CC(=O)O 104.7, C-H in methane (C) 104.7; formed C-C in acetic acid (CC(=O)O) 93.8, C-H in C=CC=NC(C)=O 112.6; ΔH 209.4 - 206.4 = 3.0 kcal/mol

CC(=O)OC=CC=NF + bromine (BrBr) -> FN=CC=CBr + CC(=O)OBr; broken C-O in CC(=O)OC=CC=NF 101.8, Br-Br in bromine (BrBr) 46.0; formed C-Br in FN=CC=CBr 80.5, O-Br in CC(=O)OBr 42.5; ΔH 147.8 - 123.0 = 24.8 kcal/mol